## Reaction enthalpies from bond strengths, calculated (isolated molecules, 298.15 K, bond dissociation enthalpies in kJ/mol, machine-learned potential, ±2 kJ/mol)

CCOc1ccncn1 + chlorine, ClCl → hydrogen chloride, Cl + CCOc1ncncc1Cl; broken H-C in CCOc1ccncn1 483.6, Cl-Cl in chlorine, ClCl 242.0; formed H-Cl in hydrogen chloride, Cl 431.1, C-Cl in CCOc1ncncc1Cl 405.4; ΔH 725.6 - 836.5 = -110.9 kJ/mol

CCOc1ccns1 + hydrogen sulfide, S → methanethiol, CS + COc1ccns1; broken C-C in CCOc1ccns1 377.4, S-H in hydrogen sulfide, S 380.5; formed C-S in methanethiol, CS 311.1, C-H in COc1ccns1 413.1; ΔH 757.9 - 724.2 = 33.7 kJ/mol